Calculated reaction enthalpies from bond strengths (isolated molecules, 298.15 K, bond dissociation enthalpies in kJ/mol, ±2 kJ/mol)

Oc1ncc(Cl)cn1 + chloromethane (CCl) → Cc1cnc(O)nc1 + chlorine (ClCl): ΔH 70.3 kJ/mol
  broken: C-Cl in Oc1ncc(Cl)cn1 407.8, C-Cl in chloromethane (CCl) 349.7
  formed: C-C in Cc1cnc(O)nc1 445.2, Cl-Cl in chlorine (ClCl) 242.0